Geometry and vibrations, calculated (gas phase, Å, at the energy minimum)

COc1nccnc1CCCO, C8H12N2O2

24
C8H12N2O2
H -0.68 1.66 1.60
H 0.62 2.00 0.47
H 1.66 -0.26 1.25
C 1.72 0.52 -2.85
N -1.77 -0.20 0.23
C -2.36 -0.95 -0.72
H -3.31 -1.40 -0.46
H 2.67 1.04 -2.84
C 0.08 1.20 0.98
O -0.42 -1.44 2.52
O 1.16 0.73 -1.56
H 1.88 -0.55 -3.03
H -0.20 0.32 3.60
C -0.61 0.37 -0.06
C 1.06 0.41 1.86
H 1.75 1.12 2.33
C -1.79 -1.12 -1.95
H 1.14 -0.82 3.61
C 0.38 -0.37 2.98
H -1.15 -1.07 2.00
H -2.27 -1.71 -2.72
N -0.61 -0.56 -2.27
H 1.07 0.91 -3.63
C -0.03 0.15 -1.33

Frequencies (harmonic, cm-1): 25, 74, 90, 115, 165, 195, 211, 238, 292, 354, 362, 463, 493, 515, 560, 567, 605, 617, 752, 810, 827, 860, 890, 900, 945, 975, 1036, 1053, 1074, 1105, 1119, 1166, 1185, 1201, 1216, 1229, 1245, 1277, 1305, 1349, 1374, 1384, 1407, 1435, 1451, 1479, 1486, 1490, 1495, 1502, 1510, 1514, 1599, 1627, 2995, 3036, 3052, 3059, 3087, 3094, 3113, 3139, 3174, 3191, 3211, 3740
Zero-point energy: 5.462 eV
Entropy at 298.15 K (vibrations below 60 cm^-1 counted as 60): 442.4 J/(mol K)
Rotational constants (GHz): 1.348, 0.744, 0.538

COc1nccnc1CN[C@@]1(C)N[C@H](/C=N/O)OC[C@H]1OC, C13H21N5O4

43
C13H21N5O4
C 1.74 -1.24 -3.05
H 0.57 0.90 -1.10
N 0.95 1.42 0.85
H 1.58 -1.02 0.82
C -0.44 -4.69 -0.43
C -1.59 2.00 -0.24
H 0.86 -1.35 -3.69
C 0.72 1.81 -0.52
H -0.93 -5.58 -0.07
C -0.08 -4.55 -1.75
N -0.21 -3.71 0.47
C 0.62 -1.50 1.01
N 0.54 -3.44 -2.21
H 2.46 -2.01 -3.32
H 4.01 2.55 -3.09
H -4.08 2.23 1.09
H 0.63 -1.93 2.02
H -0.27 -5.33 -2.47
C -3.71 1.71 1.97
H -4.49 1.05 2.34
C 0.39 -2.62 0.04
C -1.47 1.63 1.24
H -1.32 -0.86 1.10
C 0.07 0.67 2.98
H 0.98 0.09 3.15
H -0.77 0.18 3.47
H 2.16 -0.25 -3.14
H -3.47 2.44 2.74
H -1.75 1.09 -0.82
N -0.43 -0.50 0.81
C -0.21 0.78 1.48
C 0.76 -2.50 -1.32
H -1.37 2.55 1.83
C 1.89 2.58 -1.03
H 0.20 1.66 3.42
H 2.16 3.51 -0.54
H -2.41 2.69 -0.40
O 3.61 2.98 -2.34
O -2.59 0.90 1.68
O -0.41 2.67 -0.67
H 1.22 2.23 1.40
N 2.54 2.13 -2.02
O 1.37 -1.36 -1.68

Frequencies (harmonic, cm-1): 26, 42, 52, 55, 65, 68, 87, 110, 124, 147, 164, 180, 192, 194, 222, 239, 248, 251, 269, 297, 319, 326, 336, 354, 377, 384, 401, 454, 487, 498, 515, 540, 544, 570, 583, 610, 622, 641, 703, 746, 774, 782, 828, 857, 860, 910, 915, 929, 958, 974, 983, 1004, 1010, 1017, 1030, 1052, 1091, 1100, 1101, 1123, 1136, 1153, 1173, 1184, 1186, 1187, 1206, 1219, 1224, 1226, 1235, 1263, 1273, 1278, 1293, 1300, 1339, 1342, 1354, 1378, 1386, 1396, 1405, 1414, 1435, 1460, 1480, 1484, 1486, 1493, 1501, 1502, 1504, 1504, 1505, 1509, 1509, 1517, 1534, 1602, 1626, 1716, 2989, 3008, 3020, 3036, 3037, 3053, 3071, 3098, 3112, 3114, 3114, 3122, 3132, 3140, 3143, 3176, 3185, 3205, 3510, 3528, 3843
Zero-point energy: 9.726 eV
Entropy at 298.15 K (vibrations below 60 cm^-1 counted as 60): 645.5 J/(mol K)
Rotational constants (GHz): 0.306, 0.235, 0.155

COc1nccnc1NC(=O)c1ccncn1, C10H9N5O2

26
C10H9N5O2
H 0.20 -4.17 0.85
O 0.09 2.03 -1.79
H -1.73 -3.81 -3.04
H 0.14 -0.01 0.62
C -0.64 -2.09 -0.55
H 1.32 1.99 3.64
C -0.42 -3.45 1.36
N 1.54 3.77 2.64
H -0.10 -3.31 2.39
H 0.88 4.14 -0.65
H 1.67 5.41 1.40
O -0.30 -2.16 0.75
C 1.41 4.36 1.44
H -1.49 -1.57 -4.14
C -1.24 -1.72 -3.09
C 0.69 2.33 0.49
C 0.98 3.67 0.32
C 1.22 2.47 2.68
N -0.80 -0.64 -2.42
N -0.04 0.22 -0.35
C -1.37 -2.95 -2.50
N -1.06 -3.14 -1.19
H -1.46 -3.78 1.33
C 0.21 1.52 -0.70
C -0.50 -0.81 -1.16
N 0.80 1.72 1.67

Frequencies (harmonic, cm-1): 20, 40, 67, 73, 108, 145, 177, 183, 209, 214, 297, 324, 342, 372, 460, 463, 495, 522, 600, 602, 615, 676, 703, 726, 742, 804, 815, 816, 855, 887, 904, 918, 968, 987, 1011, 1026, 1052, 1081, 1099, 1141, 1183, 1186, 1194, 1210, 1215, 1230, 1300, 1318, 1328, 1374, 1420, 1435, 1485, 1494, 1498, 1504, 1510, 1562, 1603, 1614, 1630, 1643, 1780, 3061, 3142, 3178, 3186, 3195, 3197, 3213, 3233, 3545
Zero-point energy: 5.282 eV
Entropy at 298.15 K (vibrations below 60 cm^-1 counted as 60): 501.4 J/(mol K)
Rotational constants (GHz): 1.037, 0.262, 0.210

COc1ncn(P(C)C)c1F, C6H10FN2OP

21
C6H10FN2OP
H -2.89 0.25 1.40
H 3.47 1.55 1.85
C -2.94 -0.01 0.35
H -2.73 0.88 -0.25
C 1.51 0.69 0.32
P -1.81 -1.40 -0.00
N -0.27 -0.62 0.26
H 0.55 -2.06 1.60
H -1.72 -0.41 -2.26
H -2.85 -1.77 -2.13
O 2.37 1.70 0.10
H -3.96 -0.34 0.14
C -1.87 -1.40 -1.83
F -0.41 1.33 -1.06
H -1.12 -2.08 -2.21
C 0.70 -1.14 1.08
N 1.77 -0.38 1.13
C 0.27 0.55 -0.22
H 4.13 0.66 0.47
H 4.19 2.44 0.48
C 3.62 1.57 0.77

Frequencies (harmonic, cm-1): 35, 59, 88, 140, 173, 188, 198, 215, 229, 241, 295, 300, 355, 372, 408, 608, 625, 682, 697, 703, 726, 769, 800, 837, 886, 918, 979, 992, 1103, 1186, 1187, 1217, 1245, 1306, 1322, 1336, 1350, 1447, 1461, 1471, 1474, 1484, 1492, 1496, 1508, 1517, 1711, 3040, 3041, 3050, 3125, 3127, 3128, 3144, 3145, 3166, 3264
Zero-point energy: 4.405 eV
Entropy at 298.15 K (vibrations below 60 cm^-1 counted as 60): 458.3 J/(mol K)
Rotational constants (GHz): 2.176, 0.576, 0.518